**Conformers (computed, isolated molecules, atoms numbered as in the SMILES, hydrogens last, ±0.1 kcal/mol)**

Cc1ccc(CO[SiH2]C(C)(C)C)cc1:

conformer,shape,energy above the lowest (kcal/mol)
1,C4-C5-C6-O7 115°; C5-C6-O7-Si8 -80°; C6-O7-Si8-C9 103°; O7-Si8-C9-C10 52°,0.00
2,C4-C5-C6-O7 106°; C5-C6-O7-Si8 -77°; C6-O7-Si8-C9 111°; O7-Si8-C9-C10 172°,0.03
3,C4-C5-C6-O7 38°; C5-C6-O7-Si8 102°; C6-O7-Si8-C9 -85°; O7-Si8-C9-C10 -175°,0.21
4,C4-C5-C6-O7 -121°; C5-C6-O7-Si8 68°; C6-O7-Si8-C9 175°; O7-Si8-C9-C10 -57°,0.52
5,C4-C5-C6-O7 123°; C5-C6-O7-Si8 -79°; C6-O7-Si8-C9 179°; O7-Si8-C9-C10 56°,0.68

CC(=O)CC(=O)/C=C/CBr:

conformer,shape,energy above the lowest (kcal/mol)
1,C1-C2-C4-C5 -79°; C2-C4-C5-O6 94°; C4-C5-C7-C8 8°; C7-C8-C9-Br10 116°,0.00
2,C1-C2-C4-C5 75°; C2-C4-C5-O6 -97°; C4-C5-C7-C8 -8°; C7-C8-C9-Br10 113°,0.55
3,C1-C2-C4-C5 -88°; C2-C4-C5-O6 105°; C4-C5-C7-C8 -173°; C7-C8-C9-Br10 -115°,1.08

c1ccc(O[C@@H]2CCC[C@@H]3CCCC[C@H]3CN2)cc1:

conformer,shape,energy above the lowest (kcal/mol)
1,C3-C4-O5-C6 17°; C4-O5-C6-C7 -171°,0.00
2,C3-C4-O5-C6 72°; C4-O5-C6-C7 -163°,1.08
3,C3-C4-O5-C6 -2°; C4-O5-C6-C7 -79°,1.58
4,C3-C4-O5-C6 -175°; C4-O5-C6-C7 -84°,1.61

c1ccc(O[C@@H]2CCC[C@H]3CCCC[C@H]3CN2)cc1:

conformer,shape,energy above the lowest (kcal/mol)
1,C3-C4-O5-C6 23°; C4-O5-C6-C7 -174°; C9 on C10 axial; C16 on C15 equatorial,0.00
2,C3-C4-O5-C6 177°; C4-O5-C6-C7 -76°; C9 on C10 axial; C16 on C15 equatorial,1.76
3,C3-C4-O5-C6 -166°; C4-O5-C6-C7 -170°,3.52

CC(=O)/C=C/OCc1ccncc1:

conformer,shape,energy above the lowest (kcal/mol)
1,C1-C2-C4-C5 177°; C4-C5-O6-C7 -2°; C5-O6-C7-C8 73°; O6-C7-C8-C9 26°,0.00
2,C1-C2-C4-C5 -179°; C4-C5-O6-C7 0°; C5-O6-C7-C8 -180°; O6-C7-C8-C9 -178°,0.22
3,C1-C2-C4-C5 1°; C4-C5-O6-C7 -2°; C5-O6-C7-C8 75°; O6-C7-C8-C9 31°,0.25
4,C1-C2-C4-C5 -1°; C4-C5-O6-C7 0°; C5-O6-C7-C8 178°; O6-C7-C8-C9 129°,0.41
5,C1-C2-C4-C5 0°; C4-C5-O6-C7 178°; C5-O6-C7-C8 -69°; O6-C7-C8-C9 -25°,1.70

CC(=O)/C=C\OCc1ccncc1:

conformer,shape,energy above the lowest (kcal/mol)
1,C1-C2-C4-C5 -1°; C4-C5-O6-C7 -172°; C5-O6-C7-C8 72°; O6-C7-C8-C9 -159°,0.00
2,C1-C2-C4-C5 1°; C4-C5-O6-C7 178°; C5-O6-C7-C8 178°; O6-C7-C8-C9 -177°,0.45
3,C1-C2-C4-C5 -1°; C4-C5-O6-C7 178°; C5-O6-C7-C8 180°; O6-C7-C8-C9 100°,1.05